# Computed effects of one substituent (gas phase, 298.15 K, ±0.5 to 0.9 kcal/mol)

## Addition of hydrogen cyanide to the carbonyl group with C#N

substituent: molecule; product; reaction enthalpy (kcal/mol)
cyano: N#Cc1cccc(C(=O)C[N+](=O)[O-])c1; N#Cc1cccc(C(O)(C#N)C[N+](=O)[O-])c1; -10.6
fluoro: O=C(C[N+](=O)[O-])c1cccc(F)c1; N#CC(O)(C[N+](=O)[O-])c1cccc(F)c1; -10.5
chloro: O=C(C[N+](=O)[O-])c1cccc(Cl)c1; N#CC(O)(C[N+](=O)[O-])c1cccc(Cl)c1; -10.5
bromo: O=C(C[N+](=O)[O-])c1cccc(Br)c1; N#CC(O)(C[N+](=O)[O-])c1cccc(Br)c1; -10.3
nitro: O=C(C[N+](=O)[O-])c1cccc([N+](=O)[O-])c1; N#CC(O)(C[N+](=O)[O-])c1cccc([N+](=O)[O-])c1; -10.2
mercapto: O=C(C[N+](=O)[O-])c1cccc(S)c1; N#CC(O)(C[N+](=O)[O-])c1cccc(S)c1; -10.2
ethynyl: C#Cc1cccc(C(=O)C[N+](=O)[O-])c1; C#Cc1cccc(C(O)(C#N)C[N+](=O)[O-])c1; -10.2
H: O=C(C[N+](=O)[O-])c1ccccc1; N#CC(O)(C[N+](=O)[O-])c1ccccc1; -10.2
ethyl: CCc1cccc(C(=O)C[N+](=O)[O-])c1; CCc1cccc(C(O)(C#N)C[N+](=O)[O-])c1; -10.2
isopropyl: CC(C)c1cccc(C(=O)C[N+](=O)[O-])c1; CC(C)c1cccc(C(O)(C#N)C[N+](=O)[O-])c1; -10.1
tert-butyl: CC(C)(C)c1cccc(C(=O)C[N+](=O)[O-])c1; CC(C)(C)c1cccc(C(O)(C#N)C[N+](=O)[O-])c1; -10.1
methylsulfonyl: CS(=O)(=O)c1cccc(C(=O)C[N+](=O)[O-])c1; CS(=O)(=O)c1cccc(C(O)(C#N)C[N+](=O)[O-])c1; -10.1
cyclopropyl: O=C(C[N+](=O)[O-])c1cccc(C2CC2)c1; N#CC(O)(C[N+](=O)[O-])c1cccc(C2CC2)c1; -10.1
methylthio: CSc1cccc(C(=O)C[N+](=O)[O-])c1; CSc1cccc(C(O)(C#N)C[N+](=O)[O-])c1; -10.0
phenyl: O=C(C[N+](=O)[O-])c1cccc(-c2ccccc2)c1; N#CC(O)(C[N+](=O)[O-])c1cccc(-c2ccccc2)c1; -9.9
carboxy: O=C(O)c1cccc(C(=O)C[N+](=O)[O-])c1; N#CC(O)(C[N+](=O)[O-])c1cccc(C(=O)O)c1; -9.8
methoxycarbonyl: COC(=O)c1cccc(C(=O)C[N+](=O)[O-])c1; COC(=O)c1cccc(C(O)(C#N)C[N+](=O)[O-])c1; -9.7
hydroxy: O=C(C[N+](=O)[O-])c1cccc(O)c1; N#CC(O)(C[N+](=O)[O-])c1cccc(O)c1; -9.7
methoxy: COc1cccc(C(=O)C[N+](=O)[O-])c1; COc1cccc(C(O)(C#N)C[N+](=O)[O-])c1; -9.7
aminomethyl: NCc1cccc(C(=O)C[N+](=O)[O-])c1; N#CC(O)(C[N+](=O)[O-])c1cccc(CN)c1; -9.6

## Bond dissociation enthalpy

substituent: molecule; product; bond dissociation enthalpy (kcal/mol)
dihydroxyboryl: CC(=O)OC(CC1CCC1)B(O)O; C[C]=O + [O]C(CC1CCC1)B(O)O; 96.1
bromo: CC(=O)OC(Br)CC1CCC1; C[C]=O + [O]C(Br)CC1CCC1; 96.7
4-chlorophenyl: CC(=O)OC(CC1CCC1)c1ccc(Cl)cc1; C[C]=O + [O]C(CC1CCC1)c1ccc(Cl)cc1; 100.0
H: CC(=O)OCCC1CCC1; C[C]=O + [O]CCC1CCC1; 100.0
tert-butyl: CC(=O)OC(CC1CCC1)C(C)(C)C; C[C]=O + CC(C)(C)C([O])CC1CCC1; 100.6
cyclopropyl: CC(=O)OC(CC1CCC1)C1CC1; C[C]=O + [O]C(CC1CCC1)C1CC1; 100.9

4-pyridyl: NC#CCc1ccncc1; [C]#CN + [CH2]c1ccncc1; 96.2
chloro: NC#CCCl; [C]#CN + [CH2]Cl; 105.5
carboxymethyl: NC#CCCC(=O)O; [C]#CN + [CH2]CC(=O)O; 108.6
allyl: C=CCCC#CN; [CH2]CC=C + [C]#CN; 108.7
H: CC#CN; [CH3] + [C]#CN; 109.2
2-hydroxyethyl: NC#CCCCO; [C]#CN + [CH2]CCO; 109.7